Calculated acidities of C[Si](C)(CBr)C(=C(NN)c1nncn1C(F)F)c1cn[nH]n1 (isolated molecules, 298.15 K, machine-learned potential, ±3 kJ/mol)

{"ion_formed": "C[Si](C)(CBr)C(=C(NN)c1nncn1C(F)F)c1cn[n-]n1", "atom": "N", "deprotonation_enthalpy_kj_per_mol": 1372}
{"ion_formed": "C[Si](C)(CBr)C(=C([N-]N)c1nncn1C(F)F)c1cn[nH]n1", "atom": "N", "deprotonation_enthalpy_kj_per_mol": 1410}
{"ion_formed": "C[Si](C)(CBr)C(=C(N[NH-])c1nncn1C(F)F)c1cn[nH]n1", "atom": "N", "deprotonation_enthalpy_kj_per_mol": 1480}